Computed tautomers (isolated molecules, 298.15 K, machine-learned potential, ±1.9 kJ/mol):

tautomer A: tautomer B, ΔH (A to B) (kJ/mol), ΔG (A to B) (kJ/mol), B at equilibrium (%)
CP(C)C=C(O)C(F)(F)F: CP(C)CC(=O)C(F)(F)F, -18.4, -16.9, >99